Computed effects of one substituent (isolated molecules, 298.15 K, ±0.5 kcal/mol):

Bond dissociation enthalpy

substituent: molecule | product | bond dissociation enthalpy (kcal/mol)
ethynyl: C#CCCCCC#N | C#CC[CH]CCC#N + [H] | 100.5
amino: N#CCCCCN | N#CCC[CH]CN + [H] | 99.3
methylthio: CSCCCCC#N | CSC[CH]CCC#N + [H] | 97.9
acetoxy: CC(=O)OCCCCC#N | CC(=O)OC[CH]CCC#N + [H] | 99.7
tert-butyl: CC(C)(C)CCCCC#N | CC(C)(C)C[CH]CCC#N + [H] | 98.1
aminomethyl: N#CCCCCCN | N#CCC[CH]CCN + [H] | 98.9
hydroxymethyl: N#CCCCCCO | N#CCC[CH]CCO + [H] | 98.5
methoxy: COCCCCC#N | COC[CH]CCC#N + [H] | 100.2
hydroxy: N#CCCCCO | N#CCC[CH]CO + [H] | 100.2
formyl: N#CCCCCC=O | N#CCC[CH]CC=O + [H] | 100.2
ethyl: CCCCCCC#N | CCC[CH]CCC#N + [H] | 99.3
isopropyl: CC(C)CCCCC#N | CC(C)C[CH]CCC#N + [H] | 98.8
bromo: N#CCCCCBr | N#CCC[CH]CBr + [H] | 96.9
cyclopropyl: N#CCCCCC1CC1 | N#CCC[CH]CC1CC1 + [H] | 99.6
nitro: N#CCCCC[N+](=O)[O-] | N#CCC[CH]C[N+](=O)[O-] + [H] | 100.1
acetamido: CC(=O)NCCCCC#N | CC(=O)NC[CH]CCC#N + [H] | 99.4
fluoro: N#CCCCCF | N#CCC[CH]CF + [H] | 100.6
phenyl: N#CCCCCc1ccccc1 | N#CCC[CH]Cc1ccccc1 + [H] | 99.6
chloro: N#CCCCCCl | N#CCC[CH]CCl + [H] | 98.9
cyano: N#CCCCCC#N | N#CC[CH]CCC#N + [H] | 100.5

cyano: N#CC(N)C(=O)NC[N+](=O)[O-] | N#C[CH]N + O=[C]NC[N+](=O)[O-] | 71.8
carboxy: NC(C(=O)O)C(=O)NC[N+](=O)[O-] | N[CH]C(=O)O + O=[C]NC[N+](=O)[O-] | 74.0
chloro: NC(Cl)C(=O)NC[N+](=O)[O-] | N[CH]Cl + O=[C]NC[N+](=O)[O-] | 84.1
ethyl: CCC(N)C(=O)NC[N+](=O)[O-] | CC[CH]N + O=[C]NC[N+](=O)[O-] | 86.8
cyclopropyl: NC(C(=O)NC[N+](=O)[O-])C1CC1 | N[CH]C1CC1 + O=[C]NC[N+](=O)[O-] | 84.7
phenyl: NC(C(=O)NC[N+](=O)[O-])c1ccccc1 | N[CH]c1ccccc1 + O=[C]NC[N+](=O)[O-] | 74.0
benzyl: NC(Cc1ccccc1)C(=O)NC[N+](=O)[O-] | N[CH]Cc1ccccc1 + O=[C]NC[N+](=O)[O-] | 87.0
bromo: NC(Br)C(=O)NC[N+](=O)[O-] | N[CH]Br + O=[C]NC[N+](=O)[O-] | 85.9
aminomethyl: NCC(N)C(=O)NC[N+](=O)[O-] | N[CH]CN + O=[C]NC[N+](=O)[O-] | 87.6
hydroxymethyl: NC(CO)C(=O)NC[N+](=O)[O-] | N[CH]CO + O=[C]NC[N+](=O)[O-] | 88.1
methoxycarbonyl: COC(=O)C(N)C(=O)NC[N+](=O)[O-] | COC(=O)[CH]N + O=[C]NC[N+](=O)[O-] | 71.7
dimethylamino: CN(C)C(N)C(=O)NC[N+](=O)[O-] | CN(C)[CH]N + O=[C]NC[N+](=O)[O-] | 86.0
methylsulfonyl: CS(=O)(=O)C(N)C(=O)NC[N+](=O)[O-] | CS(=O)(=O)[CH]N + O=[C]NC[N+](=O)[O-] | 83.3
cyclobutyl: NC(C(=O)NC[N+](=O)[O-])C1CCC1 | N[CH]C1CCC1 + O=[C]NC[N+](=O)[O-] | 86.5
methoxy: COC(N)C(=O)NC[N+](=O)[O-] | CO[CH]N + O=[C]NC[N+](=O)[O-] | 86.7
ethynyl: C#CC(N)C(=O)NC[N+](=O)[O-] | C#C[CH]N + O=[C]NC[N+](=O)[O-] | 72.1
amino: NC(N)C(=O)NC[N+](=O)[O-] | N[CH]N + O=[C]NC[N+](=O)[O-] | 86.3
vinyl: C=CC(N)C(=O)NC[N+](=O)[O-] | C=C[CH]N + O=[C]NC[N+](=O)[O-] | 70.6
H: NCC(=O)NC[N+](=O)[O-] | [CH2]N + O=[C]NC[N+](=O)[O-] | 86.0
carbamoyl: NC(=O)C(N)C(=O)NC[N+](=O)[O-] | N[CH]C(N)=O + O=[C]NC[N+](=O)[O-] | 78.7

Proton affinity

substituent: molecule | product | proton affinity (kcal/mol)
vinyl: C=CCC(=N)O | C=CCC(=[NH2+])O | 222.4
4-chlorophenyl: N=C(O)Cc1ccc(Cl)cc1 | [NH2+]=C(O)Cc1ccc(Cl)cc1 | 222.2
2-thienyl: N=C(O)Cc1cccs1 | [NH2+]=C(O)Cc1cccs1 | 223.2
methoxy: COCC(=N)O | COCC(=[NH2+])O | 222.2
dihydroxyboryl: N=C(O)CB(O)O | [NH2+]=C(O)CB(O)O | 226.9
4-nitrophenyl: N=C(O)Cc1ccc([N+](=O)[O-])cc1 | [NH2+]=C(O)Cc1ccc([N+](=O)[O-])cc1 | 216.9
fluoromethyl: N=C(O)CCF | [NH2+]=C(O)CCF | 220.7
phenyl: N=C(O)Cc1ccccc1 | [NH2+]=C(O)Cc1ccccc1 | 224.8
trifluoromethyl: N=C(O)CC(F)(F)F | [NH2+]=C(O)CC(F)(F)F | 211.4
isopropenyl: C=C(C)CC(=N)O | C=C(C)CC(=[NH2+])O | 224.1
acetamido: CC(=O)NCC(=N)O | CC(=O)NCC(=[NH2+])O | 230.6
cyclobutyl: N=C(O)CC1CCC1 | [NH2+]=C(O)CC1CCC1 | 224.7
fluoro: N=C(O)CF | [NH2+]=C(O)CF | 210.9
methylsulfinyl: CS(=O)CC(=N)O | CS(=O)CC(=[NH2+])O | 223.2
methoxymethyl: COCCC(=N)O | COCCC(=[NH2+])O | 231.9
2-oxopropyl: CC(=O)CCC(=N)O | CC(=O)CCC(=[NH2+])O | 234.5
mercapto: N=C(O)CS | [NH2+]=C(O)CS | 219.3
oxiranyl: N=C(O)CC1CO1 | [NH2+]=C(O)CC1CO1 | 225.9
4-fluorophenyl: N=C(O)Cc1ccc(F)cc1 | [NH2+]=C(O)Cc1ccc(F)cc1 | 222.4
cyclopropyl: N=C(O)CC1CC1 | [NH2+]=C(O)CC1CC1 | 224.7